Computed tautomers (gas phase, 298.15 K, machine-learned potential, ±0.4 kcal/mol)

tautomer A      tautomer B      ΔH (A to B) (kcal/mol)  ΔG (A to B) (kcal/mol)
CC(C)COC(O)C=N  CC(C)COC(=O)CN  -21.9                   -22.5
CC(C)COC(O)=CN  CC(C)COC(=O)CN  -24.1                   -24.8